## Vibrations of CN[C@@H]1C[C@@]2(O)C[C@H](Cl)[C@@]2(O)C1, C8H14ClNO2, computed (gas phase, harmonic)

Vibrational wavenumbers, cm⁻¹: 41, 89, 132, 172, 193, 226, 255, 280, 292, 330, 350, 388, 426, 442, 460, 526, 572, 658, 691, 745, 758, 780, 843, 859, 881, 922, 945, 972, 989, 1012, 1020, 1045, 1077, 1106, 1120, 1140, 1153, 1171, 1182, 1229, 1233, 1268, 1281, 1295, 1301, 1305, 1330, 1348, 1380, 1397, 1439, 1460, 1475, 1483, 1485, 1498, 1512, 1526, 2988, 2992, 3047, 3062, 3079, 3100, 3101, 3104, 3134, 3142, 3145, 3500, 3619, 3736
Zero-point energy: 139.0 kcal/mol
Entropy at 298.15 K (vibrations below 60 cm^-1 counted as 60): 440.3 J/(mol K)
Rotational constants (GHz): 1.583, 0.554, 0.512